Proton affinities, computed (isolated molecules, 298.15 K, machine-learned potential, ±0.4 kcal/mol):

CSSCC(F)(F)F:

ion formed	atom	proton affinity (kcal/mol)
C[SH+]SCC(F)(F)F	S	187.1
CS[SH+]CC(F)(F)F	S	182.1

CSSCC(F)F:

ion formed	atom	proton affinity (kcal/mol)
C[SH+]SCC(F)F	S	191.4
CS[SH+]CC(F)F	S	186.6

CSSCC1CC1:

ion formed	atom	proton affinity (kcal/mol)
CS[SH+]CC1CC1	S	196.8
C[SH+]SCC1CC1	S	195.3